Vibrations of C/C=C/P(C)C, C5H11P (calculated, isolated molecules, harmonic):

Frequencies (harmonic, cm-1): 63, 141, 155, 198, 204, 214, 255, 318, 334, 397, 688, 722, 758, 777, 832, 890, 925, 962, 968, 995, 1070, 1108, 1259, 1313, 1326, 1333, 1413, 1467, 1468, 1477, 1482, 1489, 1494, 1680, 3023, 3026, 3034, 3088, 3097, 3111, 3111, 3121, 3129, 3129, 3142
Zero-point energy: 3.979 eV
Entropy at 298.15 K (vibrations below 60 cm^-1 counted as 60): 381.2 J/(mol K)
Rotational constants (GHz): 5.491, 1.411, 1.267